Conformers, calculated (isolated molecules, atoms numbered as in the SMILES, hydrogens last, ±0.1 kcal/mol)

O=C(O[C@@H]1CNC[C@@H]2COCC[C@@H]21)c1cccnc1:

conformer	shape	energy above the lowest (kcal/mol)
1	O1-C2-O3-C4 1°; C2-O3-C4-C5 -159°; O1-C2-C14-C15 -178°; O3 on C4 equatorial; C9 on C8 equatorial; C12 on C13 axial; C7 on C8 axial; C4 on C13 equatorial	0.00
2	O1-C2-O3-C4 2°; C2-O3-C4-C5 -158°; O1-C2-C14-C15 2°; O3 on C4 equatorial; C9 on C8 equatorial; C12 on C13 axial; C7 on C8 axial; C4 on C13 equatorial	0.00
3	O1-C2-O3-C4 0°; C2-O3-C4-C5 -81°; O1-C2-C14-C15 0°; O3 on C4 equatorial; C9 on C8 equatorial; C12 on C13 axial; C7 on C8 axial; C4 on C13 equatorial	0.03
4	O1-C2-O3-C4 1°; C2-O3-C4-C5 44°; O1-C2-C14-C15 -3°; O3 on C4 equatorial; C9 on C8 equatorial; C12 on C13 axial; C7 on C8 axial; C4 on C13 equatorial	4.82
5	O1-C2-O3-C4 1°; C2-O3-C4-C5 44°; O1-C2-C14-C15 179°; O3 on C4 equatorial; C9 on C8 equatorial; C12 on C13 axial; C7 on C8 axial; C4 on C13 equatorial	5.17

O=C(O[C@@H]1CNC[C@@H]2COCC[C@H]21)c1cccnc1:

conformer	shape	energy above the lowest (kcal/mol)
1	O1-C2-O3-C4 0°; C2-O3-C4-C5 -84°; O1-C2-C14-C15 -3°; O3 on C4 equatorial; C9 on C8 equatorial; C12 on C13 equatorial; C7 on C8 equatorial; C4 on C13 equatorial	0.00
2	O1-C2-O3-C4 0°; C2-O3-C4-C5 -84°; O1-C2-C14-C15 178°; O3 on C4 equatorial; C9 on C8 equatorial; C12 on C13 equatorial; C7 on C8 equatorial; C4 on C13 equatorial	0.38
3	O1-C2-O3-C4 -3°; C2-O3-C4-C5 66°; O1-C2-C14-C15 -3°; O3 on C4 equatorial; C9 on C8 equatorial; C12 on C13 equatorial; C7 on C8 equatorial; C4 on C13 equatorial	2.67
4	O1-C2-O3-C4 -1°; C2-O3-C4-C5 67°; O1-C2-C14-C15 177°; O3 on C4 equatorial; C9 on C8 equatorial; C12 on C13 equatorial; C7 on C8 equatorial; C4 on C13 equatorial	2.98
5	O1-C2-O3-C4 -1°; C2-O3-C4-C5 -77°; O1-C2-C14-C15 -177°	5.18

O=C(O[C@@H]1CNC[C@H]2COCC[C@@H]21)c1cccnc1:

conformer	shape	energy above the lowest (kcal/mol)
1	O1-C2-O3-C4 0°; C2-O3-C4-C5 -85°; O1-C2-C14-C15 1°	0.00
2	O1-C2-O3-C4 1°; C2-O3-C4-C5 -84°; O1-C2-C14-C15 -178°	0.51
3	O1-C2-O3-C4 1°; C2-O3-C4-C5 -125°; O1-C2-C14-C15 3°	0.57
4	O1-C2-O3-C4 0°; C2-O3-C4-C5 -141°; O1-C2-C14-C15 1°	1.23
5	O1-C2-O3-C4 0°; C2-O3-C4-C5 -141°; O1-C2-C14-C15 -178°	1.47

O=C(O[C@@H]1CNC[C@H]2COCC[C@H]21)c1cccnc1:

conformer	shape	energy above the lowest (kcal/mol)
1	O1-C2-O3-C4 0°; C2-O3-C4-C5 -163°; O1-C2-C14-C15 178°	0.00
2	O1-C2-O3-C4 2°; C2-O3-C4-C5 -157°; O1-C2-C14-C15 1°	1.37
3	O1-C2-O3-C4 0°; C2-O3-C4-C5 -83°; O1-C2-C14-C15 -177°	1.42
4	O1-C2-O3-C4 0°; C2-O3-C4-C5 -79°; O1-C2-C14-C15 -178°	1.49
5	O1-C2-O3-C4 -2°; C2-O3-C4-C5 -136°; O1-C2-C14-C15 174°	2.01

FC(F)[C@@H]1N[C@H]1C(F)F:

conformer	shape	energy above the lowest (kcal/mol)
1	F1-C2-C4-N5 35°; N5-C6-C7-F8 -90°	0.00
2	F1-C2-C4-N5 50°; N5-C6-C7-F8 -80°	0.64
3	F1-C2-C4-N5 40°; N5-C6-C7-F8 155°	1.74
4	F1-C2-C4-N5 169°; N5-C6-C7-F8 163°	2.27
5	F1-C2-C4-N5 -79°; N5-C6-C7-F8 -81°	2.86

FC(F)[C@H]1N[C@H]1C(F)F:

conformer	shape	energy above the lowest (kcal/mol)
1	F1-C2-C4-N5 98°; N5-C6-C7-F8 -85°	0.00
2	F1-C2-C4-N5 -166°; N5-C6-C7-F8 151°	0.08
3	F1-C2-C4-N5 -24°; N5-C6-C7-F8 -77°	1.64
4	F1-C2-C4-N5 -29°; N5-C6-C7-F8 -141°	2.71
5	F1-C2-C4-N5 -38°; N5-C6-C7-F8 4°	4.96